A distorted molecule, computed forces (meV/Å, ±9) and positions (Å). Atoms in the order of the SMILES, hydrogens last

C=C[C@H](CCO)O/C=C/C=O:

Energy above the relaxed shape: 6449 meV

atom  Fx (meV/Å)  Fy (meV/Å)  Fz (meV/Å)  x (Å)   y (Å)   z (Å)
C1    12739       -4719       18500       2.416   -1.000  0.993
C2    -10593      5920        -16719      1.914   -0.757  0.011
C3    -1205       -5076       -3762       0.434   -0.619  -0.109
C4    11144       -2871       57          -0.171  -1.531  -1.319
C5    -11655      2707        1382        -1.466  -1.750  -1.505
O6    7202        -438        -535        -2.157  -2.180  -0.189
O7    -31         -675        -3759       -0.084  0.567   -0.508
C8    -1817       9406        5913        -0.028  1.420   0.369
C9    -843        -2587       -2701       -0.483  2.786   0.304
C10   4170        -4626       3530        -0.607  3.773   1.359
O11   -1399       2128        -937        -0.883  4.912   1.443
H12   -3638       -588        -81         3.672   -0.883  1.109
H13   752         416         -813        1.869   -1.359  1.904
H14   1854        337         -1557       2.266   -0.284  -0.842
H15   -1443       -354        1632        0.051   -0.969  0.790
H16   -1641       -53         2913        0.416   -1.319  -2.402
H17   -291        1842        -222        0.259   -2.616  -1.099
H18   957         -183        -389        -1.902  -2.411  -2.244
H19   1027        -1627       -423        -2.034  -0.720  -1.632
H20   -5002       474         -766        -3.040  -2.149  -0.174
H21   700         -621        400         0.209   1.161   1.383
H22   426         282         61          -0.989  3.012   -0.642
H23   -1413       905         -1724       -0.033  3.252   2.378

Bond to hydrogen, length, relaxed length, force on H away from its neighbour:
C1–H12 1.267 1.080 -3669
C1–H13 1.122 1.082 -1160
C2–H14 1.037 1.085 2064
C3–H15 1.038 1.093 2065
C4–H16 1.250 1.091 -3304
C4–H17 1.188 1.092 -1829
C5–H18 1.083 1.092 -8
C5–H19 1.183 1.091 -1864
O6–H20 0.884 0.957 5002
C8–H21 1.073 1.086 682
C9–H22 1.096 1.080 -191
C10–H23 1.280 1.107 -2374